Geometry (calculated, isolated molecules, Å, at the energy minimum):

36
C13H22S
H -1.215 -3.307 -1.616
C -0.310 1.597 0.787
C -0.420 2.428 2.051
C 0.789 -0.657 -0.359
C 0.841 -2.040 -2.906
H 0.761 -0.063 -1.264
H -1.110 3.787 4.232
C -1.063 1.803 3.309
H -0.084 -1.465 -2.963
C -1.507 3.526 2.097
C -0.264 -3.837 -1.577
H -1.216 4.543 1.844
S 0.873 0.249 1.140
C -1.730 3.169 3.583
C 0.145 2.416 -0.374
H -0.217 -4.523 -2.424
H -0.242 -4.429 -0.661
H -1.279 1.143 0.567
H 2.281 -4.318 -2.442
H 1.081 2.949 -0.237
H 0.876 -2.708 -3.767
H -1.449 1.977 -1.679
H -1.799 1.050 3.025
H 3.079 -2.970 -1.618
C 0.909 -2.854 -1.620
C -0.519 2.511 -1.525
H -0.403 1.387 4.066
H -0.156 3.124 -2.337
H 1.680 -1.348 -2.983
H 0.556 2.854 2.296
H -2.364 3.239 1.486
H 0.864 -2.529 0.558
H -2.750 3.172 3.958
H 2.292 -4.241 -0.677
C 0.845 -1.991 -0.386
C 2.222 -3.643 -1.586
SMILES: C=C[C@@H](S/C=C/C(C)(C)C)C1CCC1